**Computed electron affinities of radicals (isolated molecules, 298.15 K, from a machine-learned potential, ±0.6 kcal/mol)**

radical: anion | electron affinity (kcal/mol)
- COC(=O)[CH]Cc1cccc(OC)c1: COC(=O)[CH-]Cc1cccc(OC)c1 | 43.0